## Vibrations, computed (isolated molecules, harmonic)

### O=C(Nc1ccc2ccc3ccccc3c2c1)Nc1ncncn1, C18H13N5O

Frequencies (harmonic, cm-1): 16, 33, 57, 67, 85, 101, 111, 115, 193, 213, 238, 240, 255, 321, 358, 364, 406, 413, 426, 433, 473, 488, 516, 534, 556, 565, 624, 630, 655, 666, 692, 708, 718, 728, 729, 747, 757, 764, 797, 806, 832, 836, 847, 882, 891, 912, 921, 947, 963, 970, 981, 989, 998, 1007, 1044, 1048, 1050, 1058, 1118, 1163, 1166, 1170, 1183, 1197, 1218, 1239, 1243, 1264, 1268, 1302, 1312, 1326, 1370, 1374, 1401, 1425, 1439, 1443, 1463, 1471, 1490, 1542, 1553, 1557, 1608, 1612, 1625, 1649, 1652, 1668, 1677, 1782, 3170, 3171, 3174, 3187, 3188, 3190, 3193, 3196, 3201, 3211, 3271, 3463, 3617
Zero-point energy: 178.7 kcal/mol
Entropy at 298.15 K (vibrations below 60 cm^-1 counted as 60): 572.9 J/(mol K)
Rotational constants (GHz): 0.706, 0.100, 0.087

### CNC(=O)NCOC, C4H10N2O2

Frequencies (harmonic, cm-1): 68, 77, 99, 137, 157, 204, 254, 287, 370, 418, 488, 573, 649, 702, 782, 895, 937, 1038, 1124, 1158, 1169, 1177, 1186, 1195, 1234, 1319, 1354, 1431, 1453, 1464, 1483, 1496, 1498, 1509, 1522, 1523, 1586, 1773, 3014, 3037, 3042, 3088, 3105, 3120, 3153, 3158, 3599, 3660
Zero-point energy: 96.9 kcal/mol
Entropy at 298.15 K (vibrations below 60 cm^-1 counted as 60): 402.2 J/(mol K)
Rotational constants (GHz): 3.533, 1.265, 1.071